Conformers (computed, isolated molecules, atoms numbered as in the SMILES, hydrogens last, from a machine-learned potential, ±0.4 kJ/mol):

C#CC/C=C/CC(=C)C:

{"conformer": "1", "shape": "C2-C3-C4-C5 0°; C4-C5-C6-C7 -117°; C5-C6-C7-C8 -113°", "delta_e_kj_per_mol": 0.00}
{"conformer": "2", "shape": "C2-C3-C4-C5 0°; C4-C5-C6-C7 -116°; C5-C6-C7-C8 8°", "delta_e_kj_per_mol": 0.53}
{"conformer": "3", "shape": "C2-C3-C4-C5 -121°; C4-C5-C6-C7 -115°; C5-C6-C7-C8 -112°", "delta_e_kj_per_mol": 1.23}
{"conformer": "4", "shape": "C2-C3-C4-C5 122°; C4-C5-C6-C7 -119°; C5-C6-C7-C8 -112°", "delta_e_kj_per_mol": 1.95}
{"conformer": "5", "shape": "C2-C3-C4-C5 -120°; C4-C5-C6-C7 -114°; C5-C6-C7-C8 11°", "delta_e_kj_per_mol": 2.67}

C#CC/C=C\CC(=O)OC:

{"conformer": "1", "shape": "C2-C3-C4-C5 -123°; C4-C5-C6-C7 -83°; C5-C6-C7-O8 93°; C6-C7-O9-C10 176°", "delta_e_kj_per_mol": 0.00}
{"conformer": "2", "shape": "C2-C3-C4-C5 -121°; C4-C5-C6-C7 -94°; C5-C6-C7-O8 -92°; C6-C7-O9-C10 -177°", "delta_e_kj_per_mol": 0.82}
{"conformer": "3", "shape": "C2-C3-C4-C5 -126°; C4-C5-C6-C7 140°; C5-C6-C7-O8 22°; C6-C7-O9-C10 -178°", "delta_e_kj_per_mol": 1.14}
{"conformer": "4", "shape": "C2-C3-C4-C5 -122°; C4-C5-C6-C7 -139°; C5-C6-C7-O8 -14°; C6-C7-O9-C10 177°", "delta_e_kj_per_mol": 1.31}

C#CC/C=C/CC1CC1:

{"conformer": "1", "shape": "C2-C3-C4-C5 0°; C4-C5-C6-C7 -119°; C5-C6-C7-C8 -153°", "delta_e_kj_per_mol": 0.00}
{"conformer": "2", "shape": "C2-C3-C4-C5 -1°; C4-C5-C6-C7 -4°; C5-C6-C7-C8 154°", "delta_e_kj_per_mol": 0.53}
{"conformer": "3", "shape": "C2-C3-C4-C5 1°; C4-C5-C6-C7 -118°; C5-C6-C7-C8 83°", "delta_e_kj_per_mol": 1.15}
{"conformer": "4", "shape": "C2-C3-C4-C5 -121°; C4-C5-C6-C7 -118°; C5-C6-C7-C8 -153°", "delta_e_kj_per_mol": 1.78}
{"conformer": "5", "shape": "C2-C3-C4-C5 124°; C4-C5-C6-C7 -120°; C5-C6-C7-C8 -83°", "delta_e_kj_per_mol": 1.87}

C#CC/C=C\CC1CC1:

{"conformer": "1", "shape": "C2-C3-C4-C5 120°; C4-C5-C6-C7 -116°; C5-C6-C7-C8 -82°", "delta_e_kj_per_mol": 0.00}
{"conformer": "2", "shape": "C2-C3-C4-C5 -112°; C4-C5-C6-C7 115°; C5-C6-C7-C8 -82°", "delta_e_kj_per_mol": 0.05}
{"conformer": "3", "shape": "C2-C3-C4-C5 122°; C4-C5-C6-C7 118°; C5-C6-C7-C8 152°", "delta_e_kj_per_mol": 0.27}
{"conformer": "4", "shape": "C2-C3-C4-C5 -121°; C4-C5-C6-C7 -113°; C5-C6-C7-C8 154°", "delta_e_kj_per_mol": 0.97}
{"conformer": "5", "shape": "C2-C3-C4-C5 -121°; C4-C5-C6-C7 -95°; C5-C6-C7-C8 40°", "delta_e_kj_per_mol": 1.76}